**Computed conformers of C#CCOC(=O)CO (gas phase, atoms numbered as in the SMILES, hydrogens last, ±0.4 kJ/mol)**

| conformer | shape | ΔE (kJ/mol) |
| --- | --- | --- |
| 1 | C2-C3-O4-C5 80°; C3-O4-C5-O6 3°; O4-C5-C7-O8 -177°; C5-C7-O8-H14 -4°; hydrogen bond O8-H···O6 2.09 Å | 0.0 |
| 2 | C2-C3-O4-C5 178°; C3-O4-C5-O6 0°; O4-C5-C7-O8 179°; C5-C7-O8-H14 1°; hydrogen bond O8-H···O6 2.09 Å | 0.0 |
| 3 | C2-C3-O4-C5 -180°; C3-O4-C5-O6 1°; O4-C5-C7-O8 25°; C5-C7-O8-H14 -41° | 9.6 |
| 4 | C2-C3-O4-C5 -83°; C3-O4-C5-O6 -2°; O4-C5-C7-O8 22°; C5-C7-O8-H14 -43° | 10.3 |